## Heats of reaction (computed, gas phase, 298.15 K, from a machine-learned potential, ±0.6 kcal/mol)

reaction: ΔH (kcal/mol) | Gibbs energy of reaction (kcal/mol) | log10 K
CSCOCC(C)(C)C + chlorine (ClCl) ⇌ CSC(Cl)OCC(C)(C)C + hydrogen chloride (Cl): -30.4 | -29.5 | 21.6
CSCOCC(C)(C)C + chlorine (ClCl) ⇌ CSCOC(Cl)C(C)(C)C + hydrogen chloride (Cl): -34.4 | -33.3 | 24.4
CSCOCC(C)(C)C + methane (C) ⇌ isobutane (CC(C)C) + CCOCSC: 5.5 | 3.2 | -2.4
CSCOCC(C)(C)C + hydrogen peroxide (OO) ⇌ CS(=O)COCC(C)(C)C + water (O): -49.5 | -47.7 | 35.0